**Conformers (calculated, isolated molecules, atoms numbered as in the SMILES, hydrogens last, from a machine-learned potential, ±0.4 kJ/mol)**

C#Cc1cnc(C(C)=O)cn1:

conformer: shape; energy above the lowest (kJ/mol)
1: N5-C6-C7-C8 0°; 0.00
2: N5-C6-C7-C8 -180°; 20.47

C#Cc1cnc(C=C)cn1:

1: N5-C6-C7-C8 0°; 0.00
2: N5-C6-C7-C8 170°; 3.74

C#Cc1cnc(C=O)cn1:

1: N5-C6-C7-O8 180°; 0.00
2: N5-C6-C7-O8 0°; 15.56

C#Cc1cnc(CN)cn1:

conformer: shape | energy above the lowest (kJ/mol)
1: N5-C6-C7-N8 -1°; C6-C7-N8-H15 -57° | 0.00
2: N5-C6-C7-N8 106°; C6-C7-N8-H15 -67° | 1.15
3: N5-C6-C7-N8 87°; C6-C7-N8-H15 -177° | 7.60